# Conformers of N[C@@H](CBr)CC(F)(F)F, calculated (isolated molecules, atoms numbered as in the SMILES, hydrogens last, ±0.4 kJ/mol)

conformer: shape | ΔE (kJ/mol)
1: H10-N1-C2-C3 178°; N1-C2-C3-Br4 -65°; N1-C2-C5-C6 77°; C2-C5-C6-F7 179° | 0.0
2: H10-N1-C2-C3 -63°; N1-C2-C3-Br4 67°; N1-C2-C5-C6 74°; C2-C5-C6-F7 179° | 0.6
3: H10-N1-C2-C3 176°; N1-C2-C3-Br4 65°; N1-C2-C5-C6 171°; C2-C5-C6-F7 -170° | 2.5
4: H10-N1-C2-C3 56°; N1-C2-C3-Br4 -67°; N1-C2-C5-C6 163°; C2-C5-C6-F7 -57° | 2.7
5: H10-N1-C2-C3 -59°; N1-C2-C3-Br4 -65°; N1-C2-C5-C6 -75°; C2-C5-C6-F7 -70° | 5.2